# Computed acidities (isolated molecules, 298.15 K, ±2 kJ/mol)

## CC1CCC([N+](=O)[O-])C1

{"ion_formed": "CC1CC[C-]([N+](=O)[O-])C1", "atom": "C", "deprotonation_enthalpy_kj_per_mol": 1486}

## CCC1CCC(S)C1

{"ion_formed": "CCC1CCC([S-])C1", "atom": "S", "deprotonation_enthalpy_kj_per_mol": 1474}

## CN(C)C1CCC(N)C1

{"ion_formed": "CN(C)C1CCC([NH-])C1", "atom": "N", "deprotonation_enthalpy_kj_per_mol": 1642}

## CN(C)C1CCC(O)C1

{"ion_formed": "CN(C)C1CCC([O-])C1", "atom": "O", "deprotonation_enthalpy_kj_per_mol": 1566}

## COC(=O)C1CCCC1 (methoxycarbonylcyclopentane)

{"ion_formed": "COC(=O)[C-]1CCCC1", "atom": "C", "deprotonation_enthalpy_kj_per_mol": 1557}

## COC1CCC(C#N)C1

{"ion_formed": "COC1CC[C-](C#N)C1", "atom": "C", "deprotonation_enthalpy_kj_per_mol": 1564}

## COC1CCC(CO)C1

{"ion_formed": "COC1CCC(C[O-])C1", "atom": "O", "deprotonation_enthalpy_kj_per_mol": 1562}